Enthalpies of homolysis (computed, gas phase, 298.15 K, some bonds left out, ±0.5 kcal/mol):

O=CCCN=O

bond: radicals formed | enthalpy of homolysis (kcal/mol)
- C-C: [CH]=O + [CH2]CN=O | 82.9
- C-C: [CH2]C=O + [CH2]N=O | 53.9
- C-N: [CH2]CC=O + [N]=O | 40.3
- C-H: O=[C]CCN=O + [H] | 90.2
- C-H: O=C[CH]CN=O + [H] | 92.7
- C-H: O=CC[CH]N=O + [H] | 70.5

O=NC(CBr)c1ccc(Cl)cc1

- C-N: [N]=O + Clc1ccc([CH]CBr)cc1 | 24.6
- C-C: O=N[CH]c1ccc(Cl)cc1 + [CH2]Br | 55.4
- C-C: O=N[CH]CBr + Clc1cc[c]cc1 | 72.7
- C-Cl: O=NC(CBr)c1cc[c]cc1 + [Cl] | 96.8
- C-H: O=N[C](CBr)c1ccc(Cl)cc1 + [H] | 65.0
- C-H: O=NC(CBr)c1[c]cc(Cl)cc1 + [H] | 113.4
- C-H: O=NC(CBr)c1c[c]c(Cl)cc1 + [H] | 114.7

O=NC(CC(F)(F)F)[N+](=O)[O-]

- C-N: [N]=O + O=[N+]([O-])[CH]CC(F)(F)F | 31.1
- C-C: O=N[CH][N+](=O)[O-] + [CH2]C(F)(F)F | 61.2
- C-F: O=NC(C[C](F)F)[N+](=O)[O-] + [F] | 126.8
- C-H: O=N[C](CC(F)(F)F)[N+](=O)[O-] + [H] | 70.9
- C-N: O=N[CH]CC(F)(F)F + O=[N+][O-] | 24.1

O=NC(CC1CCC1)OC(F)(F)F

- C-N: [N]=O + FC(F)(F)O[CH]CC1CCC1 | 39.1
- C-C: O=N[CH]OC(F)(F)F + [CH2]C1CCC1 | 65.3
- C-O: O=N[CH]CC1CCC1 + [O]C(F)(F)F | 68.8
- C-F: O=NC(CC1CCC1)O[C](F)F + [F] | 128.0
- C-H: O=N[C](CC1CCC1)OC(F)(F)F + [H] | 73.1
- C-H: O=NC([CH]C1CCC1)OC(F)(F)F + [H] | 97.0
- C-H: O=NC(C[C]1CCC1)OC(F)(F)F + [H] | 99.2
- C-H: O=NC(CC1[CH]CC1)OC(F)(F)F + [H] | 100.7
- C-H: O=NC(CC1C[CH]C1)OC(F)(F)F + [H] | 100.3

O=NC(CC1CO1)c1ccc(Cl)cc1

- C-N: [N]=O + Clc1ccc([CH]CC2CO2)cc1 | 28.1
- C-C: O=N[CH]c1ccc(Cl)cc1 + [CH2]C1CO1 | 54.9
- C-C: O=N[CH]CC1CO1 + Clc1cc[c]cc1 | 72.8
- C-Cl: O=NC(CC1CO1)c1cc[c]cc1 + [Cl] | 96.9
- C-H: O=N[C](CC1CO1)c1ccc(Cl)cc1 + [H] | 65.4
- C-H: O=NC([CH]C1CO1)c1ccc(Cl)cc1 + [H] | 98.0
- C-H: O=NC(C[C]1CO1)c1ccc(Cl)cc1 + [H] | 103.3
- C-H: O=NC(CC1[CH]O1)c1ccc(Cl)cc1 + [H] | 104.0
- C-H: O=NC(CC1CO1)c1[c]cc(Cl)cc1 + [H] | 113.0
- C-H: O=NC(CC1CO1)c1c[c]c(Cl)cc1 + [H] | 114.5

O=NC(CCc1ccccc1)C(=O)O

- C-N: [N]=O + O=C(O)[CH]CCc1ccccc1 | 30.3
- C-C: O=N[CH]C(=O)O + [CH2]Cc1ccccc1 | 58.9
- C-C: [CH2]CC(N=O)C(=O)O + [c]1ccccc1 | 103.6
- C-C: O=N[CH]CCc1ccccc1 + O=[C]O | 58.8
- C-O: O=[C]C(CCc1ccccc1)N=O + [OH] | 106.3
- C-H: O=N[C](CCc1ccccc1)C(=O)O + [H] | 64.6
- C-H: O=NC(C[CH]c1ccccc1)C(=O)O + [H] | 88.9
- C-H: O=NC(CCc1[c]cccc1)C(=O)O + [H] | 112.5
- C-H: O=NC(CCc1c[c]ccc1)C(=O)O + [H] | 112.6
- C-H: O=NC(CCc1cc[c]cc1)C(=O)O + [H] | 113.0
- O-H: [O]C(=O)C(CCc1ccccc1)N=O + [H] | 110.6

O=NC(CCl)COC(F)(F)F

- C-N: [N]=O + FC(F)(F)OC[CH]CCl | 37.0
- C-C: O=N[CH]COC(F)(F)F + [CH2]Cl | 58.9
- C-C: O=N[CH]CCl + [CH2]OC(F)(F)F | 60.0
- C-O: [O]CC(CCl)N=O + F[C](F)F | 104.2
- C-F: O=NC(CCl)CO[C](F)F + [F] | 128.9
- C-H: O=N[C](CCl)COC(F)(F)F + [H] | 69.5
- C-H: O=NC([CH]Cl)COC(F)(F)F + [H] | 96.0

O=NC(CCl)Oc1ccccc1

- C-N: [N]=O + ClC[CH]Oc1ccccc1 | 33.5
- C-C: O=N[CH]Oc1ccccc1 + [CH2]Cl | 58.8
- C-O: O=N[CH]CCl + [O]c1ccccc1 | 37.3
- C-H: O=N[C](CCl)Oc1ccccc1 + [H] | 69.5
- C-H: O=NC([CH]Cl)Oc1ccccc1 + [H] | 96.1
- C-H: O=NC(CCl)Oc1[c]cccc1 + [H] | 112.7
- C-H: O=NC(CCl)Oc1c[c]ccc1 + [H] | 112.9
- C-H: O=NC(CCl)Oc1cc[c]cc1 + [H] | 113.8